Tautomeric equilibria, calculated (gas phase, 298.15 K, from a machine-learned potential, ±0.5 kcal/mol)

| tautomer A | tautomer B | ΔH (A to B) (kcal/mol) | ΔG (A to B) (kcal/mol) |
| --- | --- | --- | --- |
| N=C(O)C=CC(O)=CC(=O)O | NC(=O)C=CC(=O)CC(=O)O | -5.1 | -6.8 |
| N=C(O)C=CC(=O)CC(=O)O | NC(=O)C=CC(=O)CC(=O)O | -11.0 | -11.4 |
| N=C(O)C=CC(=O)C=C(O)O | NC(=O)C=CC(=O)CC(=O)O | -15.0 | -16.6 |